**Proton affinities (calculated, isolated molecules, 298.15 K, ±1.9 kJ/mol)**

**CN1CCC(Br)C1**

| ion formed | atom | proton affinity (kJ/mol) |
| --- | --- | --- |
| C[NH+]1CCC(Br)C1 | N | 952.3 |

**CN1CCC(C(=O)O)C1**

| ion formed | atom | proton affinity (kJ/mol) |
| --- | --- | --- |
| C[NH+]1CCC(C(=O)O)C1 | N | 971.0 |

**CN1CCC(C(N)=O)C1**

| ion formed | atom | proton affinity (kJ/mol) |
| --- | --- | --- |
| C[NH+]1CCC(C(N)=O)C1 | N | 991.6 |

**CN1CCC(C=O)C1**

| ion formed | atom | proton affinity (kJ/mol) |
| --- | --- | --- |
| C[NH+]1CCC(C=O)C1 | N | 967.9 |

**CN1CCC(CN)C1**

| ion formed | atom | proton affinity (kJ/mol) |
| --- | --- | --- |
| C[NH+]1CCC(CN)C1 | N | 1013.0 |

**CN1CCC(F)C1**

| ion formed | atom | proton affinity (kJ/mol) |
| --- | --- | --- |
| C[NH+]1CCC(F)C1 | N | 949.0 |